Tautomers (computed, isolated molecules, 298.15 K, ±0.5 kcal/mol)

{"tautomer_a": "O=C1CC=CC=C1[N+](=O)[O-]", "tautomer_b": "O=[N+]([O-])c1ccccc1O", "delta_h_a_to_b_kcal_per_mol": -28.1, "delta_g_a_to_b_kcal_per_mol": -26.8, "b_at_equilibrium": ">99"}